## Calculated conformers (gas phase, atoms numbered as in the SMILES, hydrogens last, machine-learned potential, ±0.1 kcal/mol)

### ON[C@@H]1CC[C@H]2CSCC[C@@H]21

| conformer | shape | energy above the lowest (kcal/mol) |
| --- | --- | --- |
| 1 | H12-O1-N2-C3 -126°; O1-N2-C3-C4 -159°; C5 on C6 equatorial; C3 on C11 equatorial | 0.00 |
| 2 | H12-O1-N2-C3 128°; O1-N2-C3-C4 -73°; C5 on C6 equatorial; C3 on C11 equatorial | 0.38 |
| 3 | H12-O1-N2-C3 -125°; O1-N2-C3-C4 -57°; C5 on C6 equatorial; C3 on C11 equatorial | 1.10 |
| 4 | H12-O1-N2-C3 125°; O1-N2-C3-C4 -175°; C5 on C6 equatorial; C3 on C11 equatorial | 1.14 |

### ON[C@@H]1CC[C@H]2CSCC[C@H]21

| conformer | shape | energy above the lowest (kcal/mol) |
| --- | --- | --- |
| 1 | H12-O1-N2-C3 126°; O1-N2-C3-C4 -75°; C5 on C6 axial; C3 on C11 equatorial | 0.00 |
| 2 | H12-O1-N2-C3 124°; O1-N2-C3-C4 171°; C5 on C6 axial; C3 on C11 equatorial | 0.17 |
| 3 | H12-O1-N2-C3 126°; O1-N2-C3-C4 53°; C5 on C6 axial; C3 on C11 equatorial | 1.13 |
| 4 | H12-O1-N2-C3 -126°; O1-N2-C3-C4 -58° | 2.22 |
| 5 | H12-O1-N2-C3 127°; O1-N2-C3-C4 50° | 2.41 |